## Conformers (calculated, isolated molecules, atoms numbered as in the SMILES, hydrogens last, machine-learned potential, ±0.004 eV)

### COP(=O)(OC)[C@H]1CCC[C@H](Cl)C1

conformer: shape, ΔE (eV)
1: C1-O2-P3-O4 36°; O2-P3-O5-C6 -78°; O2-P3-C7-C8 179°; P3 on C7 equatorial; Cl12 on C11 axial, 0.000
2: C1-O2-P3-O4 19°; O2-P3-O5-C6 -74°; O2-P3-C7-C8 64°; P3 on C7 equatorial; Cl12 on C11 axial, 0.007
3: C1-O2-P3-O4 -48°; O2-P3-O5-C6 -159°; O2-P3-C7-C8 -51°; P3 on C7 equatorial; Cl12 on C11 axial, 0.014
4: C1-O2-P3-O4 -48°; O2-P3-O5-C6 -144°; O2-P3-C7-C8 67°; P3 on C7 axial; Cl12 on C11 equatorial, 0.018
5: C1-O2-P3-O4 15°; O2-P3-O5-C6 -74°; O2-P3-C7-C8 -52°; P3 on C7 equatorial; Cl12 on C11 axial, 0.036

### NC[C@H]1C(=O)NC(=O)[C@H]1CCl

1: H12-N1-C2-C3 -164°; N1-C2-C3-C4 -56°; C7-C9-C10-Cl11 -170°, 0.000
2: H12-N1-C2-C3 -69°; N1-C2-C3-C4 175°; C7-C9-C10-Cl11 55°, 0.050
3: H12-N1-C2-C3 -65°; N1-C2-C3-C4 71°; C7-C9-C10-Cl11 56°, 0.074
4: H12-N1-C2-C3 -178°; N1-C2-C3-C4 71°; C7-C9-C10-Cl11 -170°; hydrogen bond N1-H···O5 2.29 Å, 0.089
5: H12-N1-C2-C3 66°; N1-C2-C3-C4 -51°; C7-C9-C10-Cl11 -169°, 0.115

### CC(C)(C)[C@H]1CCC[C@H]2[C@H](C(=O)O)CCC[C@@]21OCCCCO

1: C1-C2-C5-C6 39°; C9-C10-C11-O12 -52°; C10-C11-O13-H42 178°; C16-C17-O18-C19 17°; C17-O18-C19-C20 -166°; C2 on C5 equatorial; C10 on C9 equatorial; C16 on C17 equatorial; O18 on C17 axial; C8 on C9 equatorial; C11 on C10 equatorial; O18 on C17 axial; C5 on C17 equatorial, 0.000
2: C1-C2-C5-C6 39°; C9-C10-C11-O12 123°; C10-C11-O13-H42 -179°; C16-C17-O18-C19 20°; C17-O18-C19-C20 -174°; C2 on C5 equatorial; C10 on C9 equatorial; C16 on C17 equatorial; O18 on C17 axial; C8 on C9 equatorial; C11 on C10 equatorial; O18 on C17 axial; C5 on C17 equatorial, 0.021
3: C1-C2-C5-C6 41°; C9-C10-C11-O12 -42°; C10-C11-O13-H42 176°; C16-C17-O18-C19 38°; C17-O18-C19-C20 170°; C2 on C5 equatorial; C10 on C9 equatorial; C16 on C17 equatorial; O18 on C17 axial; C8 on C9 equatorial; C11 on C10 equatorial; O18 on C17 axial; C5 on C17 equatorial, 0.022
4: C1-C2-C5-C6 -171°; C9-C10-C11-O12 116°; C10-C11-O13-H42 -180°; C16-C17-O18-C19 162°; C17-O18-C19-C20 174°; C2 on C5 equatorial; C10 on C9 equatorial; C16 on C17 equatorial; O18 on C17 axial; C8 on C9 equatorial; C11 on C10 equatorial; O18 on C17 axial; C5 on C17 equatorial, 0.075
5: C1-C2-C5-C6 156°; C9-C10-C11-O12 130°; C10-C11-O13-H42 -178°; C16-C17-O18-C19 53°; C17-O18-C19-C20 -102°; C2 on C5 equatorial; C10 on C9 equatorial; C16 on C17 equatorial; O18 on C17 axial; C8 on C9 equatorial; C11 on C10 equatorial; O18 on C17 axial; C5 on C17 equatorial, 0.152